**Calculated bonds broken and formed (gas phase, 298.15 K, bond dissociation enthalpies in kJ/mol, ±1.8 kJ/mol)**

OB(O)CCCl + ammonia (N) → NCCl + CB(O)O
Broken: C-C in OB(O)CCCl 357, N-H in ammonia (N) 449
Formed: C-N in NCCl 372, C-H in CB(O)O 413
ΔH = 806 - 785 = 21 kJ/mol